Reaction thermochemistry, computed (isolated molecules, 298.15 K, machine-learned potential, ±2 kJ/mol)

reaction	reaction enthalpy (kJ/mol)	ΔG (kJ/mol)
N=C(O)CCCO → C=CCC(=N)O + O (water)	37.0	-12.8
N=C(O)CCCO + ClCl (chlorine) → N=C(O)C(Cl)CCO + Cl (hydrogen chloride)	-120.0	-120.2
N=C(O)CCCO → N=C(O)CCC=O + [H][H] (hydrogen)	72.4	32.2
N=C(O)CCCO + C (methane) → CCCCO (1-butanol) + N=CO	38.0	26.4